Calculated proton affinities of CC(C)(C)c1cccc(S(C)(=O)=O)c1 (isolated molecules, 298.15 K, from a machine-learned potential, ±0.6 kcal/mol)

ion formed: atom, proton affinity (kcal/mol)
- CC(C)(C)c1cccc(S(C)(=O)=[OH+])c1: O, 200.7